# Calculated reaction energies (isolated molecules, 298.15 K, ±3 kJ/mol)

reaction: ΔH (kJ/mol); ΔG (kJ/mol); log10 K
- CS(=O)(=O)c1cnsn1 + ClCl (chlorine) ⇌ CS(=O)(=O)c1nsnc1Cl + Cl (hydrogen chloride): -105; -102; 17.9
- CS(=O)(=O)c1cnsn1 + O[N+](=O)[O-] (nitric acid) ⇌ CS(=O)(=O)c1nsnc1[N+](=O)[O-] + O (water): -74; -67; 11.7
- CS(=O)(=O)c1csnn1 + ClCl (chlorine) ⇌ CS(=O)(=O)c1nnsc1Cl + Cl (hydrogen chloride): -90; -87; 15.3
- CS(=O)(=O)c1csnn1 + ClCl (chlorine) ⇌ O=S(=O)(CCl)c1csnn1 + Cl (hydrogen chloride): -100; -98; 17.2
- CS(=O)(=O)c1nc(OC2CCCN2)c[nH]1 + O[N+](=O)[O-] (nitric acid) ⇌ CS(=O)(=O)c1nc(OC2CCCN2)c([N+](=O)[O-])[nH]1 + O (water): -111; -105; 18.3
- CS(=O)(=O)c1nc(OC2CCCN2)c[nH]1 + ClCl (chlorine) ⇌ CS(=O)(=O)c1nc(OC2NCCC2Cl)c[nH]1 + Cl (hydrogen chloride): -122; -118; 20.7
- CS(=O)(=O)c1nc(OCc2ccc(NN)nc2)cnc1CCl + ClCl (chlorine) ⇌ CS(=O)(=O)c1nc(OCc2cnc(NN)c(Cl)c2)cnc1CCl + Cl (hydrogen chloride): -122; -119; 20.9
- CS(=O)(=O)c1nc(OCc2ccc(NN)nc2)cnc1CCl + C (methane) ⇌ COc1cnc(CCl)c(S(C)(=O)=O)n1 + Cc1ccc(NN)nc1: 30; 10; -1.8